Computed bond lengths and angles (gas phase, atoms numbered as in the SMILES, hydrogens last)

**C=C[C@H]1C[C@@H](C(=O)C2CCC2)C[C@H]1CO**

bond: length (Å)
- C1=C2: 1.334
- C2-C3: 1.498
- C3-C4: 1.526
- C4-C5: 1.530
- C5-C6: 1.511
- C6=O7: 1.215
- C6-C8: 1.508
- C8-C9: 1.558
- C9-C10: 1.543
- C10-C11: 1.543
- C5-C12: 1.542
- C12-C13: 1.546
- C13-C14: 1.523
- C14-O15: 1.421
- C13-C3: 1.556
- C11-C8: 1.542

angle: value (degrees)
- C1-C2-C3: 125.8
- C2-C3-C4: 116.4
- C2-C3-C13: 114.3
- C4-C3-C13: 104.5
- C3-C4-C5: 102.9
- C4-C5-C6: 114.5
- C4-C5-C12: 103.6
- C6-C5-C12: 112.0
- C5-C6-O7: 121.2
- C5-C6-C8: 117.7
- O7-C6-C8: 121.0
- C6-C8-C9: 115.3
- C6-C8-C11: 118.1
- C9-C8-C11: 87.7

**C=C[C@H]1C[C@H](C(=O)Cc2ccccc2)C[C@H](C(=O)O)C[C@H]1CC**

bond: length (Å)
- C1=C2: 1.333
- C2-C3: 1.502
- C3-C4: 1.536
- C4-C5: 1.526
- C5-C6: 1.523
- C6=O7: 1.211
- C6-C8: 1.523
- C8-C9: 1.508
- C9:C10: 1.394
- C10:C11: 1.391
- C11:C12: 1.390
- C12:C13: 1.392
- C13:C14: 1.390
- C5-C15: 1.539
- C15-C16: 1.532
- C16-C17: 1.507
- C17=O18: 1.204
- C17-O19: 1.351
- C16-C20: 1.542
- C20-C21: 1.532
- C21-C22: 1.532
- C22-C23: 1.523
- C21-C3: 1.545
- C14:C9: 1.395

angle: value (degrees)
- C1-C2-C3: 123.9
- C2-C3-C4: 113.1
- C2-C3-C21: 113.3
- C4-C3-C21: 112.7
- C3-C4-C5: 117.2
- C4-C5-C6: 109.3
- C4-C5-C15: 114.3
- C6-C5-C15: 108.2
- C5-C6-O7: 121.6
- C5-C6-C8: 116.9
- O7-C6-C8: 121.4
- C6-C8-C9: 109.8
- C8-C9-C10: 121.3
- C8-C9-C14: 119.6

**C=C[C@H]1C[C@H](C(=O)Cc2ccccc2)C[C@@H](C(=O)O)C[C@H]1CC**

bond: length (Å)
- C1=C2: 1.333
- C2-C3: 1.504
- C3-C4: 1.539
- C4-C5: 1.542
- C5-C6: 1.521
- C6=O7: 1.211
- C6-C8: 1.519
- C8-C9: 1.510
- C9:C10: 1.394
- C10:C11: 1.392
- C11:C12: 1.390
- C12:C13: 1.392
- C13:C14: 1.390
- C5-C15: 1.524
- C15-C16: 1.527
- C16-C17: 1.510
- C17=O18: 1.203
- C17-O19: 1.353
- C16-C20: 1.544
- C20-C21: 1.533
- C21-C22: 1.532
- C22-C23: 1.523
- C21-C3: 1.539
- C14:C9: 1.396

angle: value (degrees)
- C1-C2-C3: 123.9
- C2-C3-C4: 110.9
- C2-C3-C21: 112.3
- C4-C3-C21: 114.0
- C3-C4-C5: 114.6
- C4-C5-C6: 107.6
- C4-C5-C15: 114.6
- C6-C5-C15: 110.7
- C5-C6-O7: 122.8
- C5-C6-C8: 115.7
- O7-C6-C8: 121.5
- C6-C8-C9: 109.7
- C8-C9-C10: 121.1
- C8-C9-C14: 119.9

**C=C[C@H]1C[C@H](C(=O)N(C(N)=O)c2cocn2)C[C@H]2CCC[C@H]2C1**

bond: length (Å)
- C1=C2: 1.332
- C2-C3: 1.503
- C3-C4: 1.531
- C4-C5: 1.541
- C5-C6: 1.519
- C6=O7: 1.219
- C6-N8: 1.398
- N8-C9: 1.445
- C9-N10: 1.341
- C9=O11: 1.211
- N8-C12: 1.409
- C12:C13: 1.350
- C13:O14: 1.363
- O14:C15: 1.350
- C15:N16: 1.289
- C5-C17: 1.539
- C17-C18: 1.525
- C18-C19: 1.538
- C19-C20: 1.524
- C20-C21: 1.524
- C21-C22: 1.537
- C22-C23: 1.521
- C23-C3: 1.538
- N16:C12: 1.387
- C22-C18: 1.567

angle: value (degrees)
- C1-C2-C3: 127.4
- C2-C3-C4: 115.2
- C2-C3-C23: 109.1
- C4-C3-C23: 114.1
- C3-C4-C5: 116.6
- C4-C5-C6: 105.7
- C4-C5-C17: 114.1
- C6-C5-C17: 109.2
- C5-C6-O7: 120.3
- C5-C6-N8: 117.9
- O7-C6-N8: 121.8
- C6-N8-C9: 125.1
- C6-N8-C12: 120.3
- C9-N8-C12: 114.6

**C=C[C@H]1C[C@H](C(=O)N(C(N)=O)c2cocn2)C[C@@H]2CCC[C@@H]2C1**

bond: length (Å)
- C1=C2: 1.332
- C2-C3: 1.500
- C3-C4: 1.532
- C4-C5: 1.541
- C5-C6: 1.518
- C6=O7: 1.219
- C6-N8: 1.395
- N8-C9: 1.442
- C9-N10: 1.343
- C9=O11: 1.210
- N8-C12: 1.411
- C12:C13: 1.348
- C13:O14: 1.362
- O14:C15: 1.351
- C15:N16: 1.288
- C5-C17: 1.536
- C17-C18: 1.523
- C18-C19: 1.539
- C19-C20: 1.525
- C20-C21: 1.524
- C21-C22: 1.536
- C22-C23: 1.525
- C23-C3: 1.540
- N16:C12: 1.387
- C22-C18: 1.568

angle: value (degrees)
- C1-C2-C3: 124.6
- C2-C3-C4: 108.4
- C2-C3-C23: 110.7
- C4-C3-C23: 112.8
- C3-C4-C5: 116.7
- C4-C5-C6: 108.0
- C4-C5-C17: 114.6
- C6-C5-C17: 110.6
- C5-C6-O7: 121.0
- C5-C6-N8: 116.9
- O7-C6-N8: 122.1
- C6-N8-C9: 125.7
- C6-N8-C12: 120.1
- C9-N8-C12: 113.8

**C=C[C@H]1C[C@](C(=O)Nc2cncc(CCl)c2)(S(N)(=O)=O)S[C@H]1C#N**

bond: length (Å)
- C1=C2: 1.332
- C2-C3: 1.496
- C3-C4: 1.528
- C4-C5: 1.541
- C5-C6: 1.543
- C6=O7: 1.218
- C6-N8: 1.353
- N8-C9: 1.405
- C9:C10: 1.400
- C10:N11: 1.327
- N11:C12: 1.336
- C12:C13: 1.389
- C13-C14: 1.493
- C14-Cl15: 1.796
- C13:C16: 1.392
- C5-S17: 1.817
- S17-N18: 1.630
- S17=O19: 1.426
- S17=O20: 1.430
- C5-S21: 1.830
- S21-C22: 1.825
- C22-C23: 1.465
- C23#N24: 1.158
- C22-C3: 1.538
- C16:C9: 1.389

angle: value (degrees)
- C1-C2-C3: 123.2
- C2-C3-C4: 112.9
- C2-C3-C22: 113.3
- C4-C3-C22: 104.6
- C3-C4-C5: 108.7
- C4-C5-C6: 110.6
- C4-C5-S17: 111.2
- C4-C5-S21: 107.2
- C6-C5-S17: 109.7
- C6-C5-S21: 113.3
- S17-C5-S21: 104.6
- C5-C6-O7: 121.2
- C5-C6-N8: 113.9
- O7-C6-N8: 124.7